**Calculated bond dissociation enthalpy by substituent (isolated molecules, 298.15 K, ±0.5 kcal/mol)**

substituent: molecule, product, bond dissociation enthalpy (kcal/mol)
- methyl: CCNC(=O)CC(=O)O, CCN[C]=O + [CH2]C(=O)O, 84.3
- ethyl: CCCNC(=O)CC(=O)O, CCCN[C]=O + [CH2]C(=O)O, 84.4
- isopropyl: CC(C)CNC(=O)CC(=O)O, CC(C)CN[C]=O + [CH2]C(=O)O, 84.5
- hydroxy: O=C(O)CC(=O)NCO, [CH2]C(=O)O + O=[C]NCO, 85.4
- trifluoromethyl: O=C(O)CC(=O)NCC(F)(F)F, [CH2]C(=O)O + O=[C]NCC(F)(F)F, 85.5
- nitro: O=C(O)CC(=O)NC[N+](=O)[O-], [CH2]C(=O)O + O=[C]NC[N+](=O)[O-], 86.9
- methylthio: CSCNC(=O)CC(=O)O, CSCN[C]=O + [CH2]C(=O)O, 84.0
- acetoxy: CC(=O)OCNC(=O)CC(=O)O, CC(=O)OCN[C]=O + [CH2]C(=O)O, 84.2
- aminomethyl: NCCNC(=O)CC(=O)O, NCCN[C]=O + [CH2]C(=O)O, 85.1
- methylsulfonyl: CS(=O)(=O)CNC(=O)CC(=O)O, CS(=O)(=O)CN[C]=O + [CH2]C(=O)O, 84.8
- amino: NCNC(=O)CC(=O)O, NCN[C]=O + [CH2]C(=O)O, 84.3
- cyano: N#CCNC(=O)CC(=O)O, N#CCN[C]=O + [CH2]C(=O)O, 85.8
- fluoro: O=C(O)CC(=O)NCF, [CH2]C(=O)O + O=[C]NCF, 84.6
- cyclopropyl: O=C(O)CC(=O)NCC1CC1, [CH2]C(=O)O + O=[C]NCC1CC1, 84.4
- carbamoyl: NC(=O)CNC(=O)CC(=O)O, NC(=O)CN[C]=O + [CH2]C(=O)O, 85.4
- formyl: O=CCNC(=O)CC(=O)O, O=[C]NCC=O + [CH2]C(=O)O, 84.2
- ethynyl: C#CCNC(=O)CC(=O)O, C#CCN[C]=O + [CH2]C(=O)O, 84.3
- acetyl: CC(=O)CNC(=O)CC(=O)O, CC(=O)CN[C]=O + [CH2]C(=O)O, 85.0
- H: CNC(=O)CC(=O)O, CN[C]=O + [CH2]C(=O)O, 84.4
- mercapto: O=C(O)CC(=O)NCS, [CH2]C(=O)O + O=[C]NCS, 85.4
- dimethylamino: CN(C)CNC(=O)CC(=O)O, CN(C)CN[C]=O + [CH2]C(=O)O, 83.7
- carboxy: O=C(O)CNC(=O)CC(=O)O, O=[C]NCC(=O)O + [CH2]C(=O)O, 84.2
- methoxy: COCNC(=O)CC(=O)O, COCN[C]=O + [CH2]C(=O)O, 83.7
- hydroxymethyl: O=C(O)CC(=O)NCCO, [CH2]C(=O)O + O=[C]NCCO, 85.3
- benzyl: O=C(O)CC(=O)NCCc1ccccc1, [CH2]C(=O)O + O=[C]NCCc1ccccc1, 85.0
- methoxycarbonyl: COC(=O)CNC(=O)CC(=O)O, COC(=O)CN[C]=O + [CH2]C(=O)O, 85.0
- phenyl: O=C(O)CC(=O)NCc1ccccc1, [CH2]C(=O)O + O=[C]NCc1ccccc1, 84.4
- acetamido: CC(=O)NCNC(=O)CC(=O)O, CC(=O)NCN[C]=O + [CH2]C(=O)O, 84.3
- bromo: O=C(O)CC(=O)NCBr, [CH2]C(=O)O + O=[C]NCBr, 85.7
- chloro: O=C(O)CC(=O)NCCl, [CH2]C(=O)O + O=[C]NCCl, 85.3
- vinyl: C=CCNC(=O)CC(=O)O, C=CCN[C]=O + [CH2]C(=O)O, 84.2
- tert-butyl: CC(C)(C)CNC(=O)CC(=O)O, CC(C)(C)CN[C]=O + [CH2]C(=O)O, 84.5

- fluoro: COC(CF)(CF)OC, [CH3] + COC([O])(CF)CF, 83.1
- fluoromethyl: COC(CF)(CCF)OC, [CH3] + COC([O])(CF)CCF, 83.9
- H: COC(C)(CF)OC, [CH3] + COC(C)([O])CF, 84.2
- 4-methylphenyl: COC(CF)(Cc1ccc(C)cc1)OC, [CH3] + COC([O])(CF)Cc1ccc(C)cc1, 82.4
- carboxy: COC(CF)(CC(=O)O)OC, [CH3] + COC([O])(CF)CC(=O)O, 82.9
- methylsulfonyl: COC(CF)(CS(C)(=O)=O)OC, [CH3] + COC([O])(CF)CS(C)(=O)=O, 84.3